Relaxed molecules, calculated positions (Å). Atoms in the order of the SMILES, hydrogens last

atom x y z
C1 0.218 -2.276 0.035
N2 -0.561 -1.232 0.692
C3 -0.531 -0.046 0.227
C4 -1.400 0.970 0.916
S5 -2.874 1.361 -0.075
C6 0.291 0.452 -0.934
C7 1.554 1.157 -0.445
O8 2.414 0.299 0.285
H9 1.242 -1.973 -0.181
H10 0.238 -3.149 0.683
H11 -0.261 -2.566 -0.902
H12 -0.887 1.925 1.032
H13 -1.696 0.600 1.892
H14 -3.380 0.124 -0.049
H15 -0.308 1.163 -1.507
H16 0.568 -0.364 -1.598
H17 1.291 2.036 0.151
H18 2.133 1.501 -1.299
H19 1.951 0.016 1.078

SMILES: C/N=C(/CS)CCO

---

atom x y z
O1 -0.209 1.551 -0.431
C2 -0.654 0.417 -0.577
C3 -0.205 -0.482 -1.700
C4 1.141 -1.152 -1.388
C5 2.201 -0.172 -0.899
O6 2.296 0.978 -1.715
N7 -1.560 -0.104 0.286
C8 -1.924 0.600 1.494
C9 -0.861 0.511 2.569
Cl10 -0.596 -1.189 3.057
H11 -0.958 -1.241 -1.915
H12 -0.095 0.145 -2.582
H13 1.009 -1.928 -0.629
H14 1.486 -1.642 -2.298
H15 3.177 -0.656 -0.915
H16 1.993 0.114 0.136
H17 1.546 1.536 -1.472
H18 -1.784 -1.079 0.210
H19 -2.064 1.651 1.243
H20 -2.865 0.195 1.859
H21 -1.163 1.054 3.459
H22 0.089 0.892 2.207

SMILES: O=C(CCCO)NCCCl

---

atom x y z
C1 0.483 2.118 1.907
S2 -0.762 1.314 0.957
O3 -1.773 2.275 0.631
O4 -1.169 0.118 1.669
C5 0.072 0.817 -0.570
C6 -0.920 0.872 -1.735
C7 -1.698 -0.439 -1.613
C8 -0.684 -1.472 -1.076
C9 0.546 -0.651 -0.626
P10 1.507 -1.301 0.762
O11 2.438 -0.299 1.292
O12 2.218 -2.587 0.164
O13 0.513 -1.978 1.768
H14 1.340 1.454 2.008
H15 0.021 2.326 2.870
H16 0.745 3.044 1.405
H17 0.898 1.521 -0.673
H18 -0.334 0.889 -2.656
H19 -1.549 1.757 -1.708
H20 -2.510 -0.311 -0.898
H21 -2.140 -0.741 -2.560
H22 -1.106 -2.034 -0.246
H23 -0.389 -2.191 -1.837
H24 1.281 -0.656 -1.436
H25 3.173 -2.491 0.209
H26 -0.201 -1.351 1.995

SMILES: CS(=O)(=O)[C@@H]1CCC[C@@H]1P(=O)(O)O